## Conformers, calculated (gas phase, atoms numbered as in the SMILES, hydrogens last, machine-learned potential, ±0.1 kcal/mol)

### CCOc1ccc2nn[nH]c2c1

conformer: shape | relative energy (kcal/mol)
- 1: C1-C2-O3-C4 -180°; C2-O3-C4-C5 -180° | 0.00
- 2: C1-C2-O3-C4 -180°; C2-O3-C4-C5 0° | 1.12
- 3: C1-C2-O3-C4 79°; C2-O3-C4-C5 -178° | 1.35
- 4: C1-C2-O3-C4 76°; C2-O3-C4-C5 7° | 2.22

### CC(=O)[C@@]12CCCC[C@@H]1C[C@@H](/C=C/c1ccc3nnccc3c1)C2

- 1: C1-C2-C4-C5 -49°; C10-C11-C12-C13 -117°; C12-C13-C14-C15 5°; C2 on C4 equatorial; C24 on C4 axial; C10 on C9 equatorial | 0.00
- 2: C1-C2-C4-C5 52°; C10-C11-C12-C13 -122°; C12-C13-C14-C15 -4°; C2 on C4 equatorial; C24 on C4 axial; C10 on C9 equatorial | 1.27
- 3: C1-C2-C4-C5 173°; C10-C11-C12-C13 -126°; C12-C13-C14-C15 -4°; C2 on C4 axial; C24 on C4 equatorial; C10 on C9 axial | 1.57
- 4: C1-C2-C4-C5 81°; C10-C11-C12-C13 -6°; C12-C13-C14-C15 -4°; C2 on C4 equatorial; C24 on C4 axial; C10 on C9 equatorial | 1.97
- 5: C1-C2-C4-C5 48°; C10-C11-C12-C13 126°; C12-C13-C14-C15 153°; C2 on C4 axial; C24 on C4 equatorial; C10 on C9 axial | 2.41

### CC(=O)[C@@]12CCCC[C@@H]1C[C@H](/C=C/c1ccc3nnccc3c1)C2

- 1: C1-C2-C4-C5 52°; C10-C11-C12-C13 119°; C12-C13-C14-C15 1°; C2 on C4 axial; C24 on C4 equatorial; C10 on C9 axial | 0.00
- 2: C1-C2-C4-C5 72°; C10-C11-C12-C13 125°; C12-C13-C14-C15 5°; C2 on C4 equatorial; C24 on C4 axial; C10 on C9 equatorial | 0.75
- 3: C1-C2-C4-C5 52°; C10-C11-C12-C13 118°; C12-C13-C14-C15 -174°; C2 on C4 axial; C24 on C4 equatorial; C10 on C9 axial | 0.94
- 4: C1-C2-C4-C5 52°; C10-C11-C12-C13 123°; C12-C13-C14-C15 172°; C2 on C4 axial; C24 on C4 equatorial; C10 on C9 axial | 0.95
- 5: C1-C2-C4-C5 -52°; C10-C11-C12-C13 -131°; C12-C13-C14-C15 -1°; C2 on C4 equatorial; C24 on C4 axial; C10 on C9 equatorial | 1.43

### CC(=O)[C@@]12CCCC[C@@H]1C[C@H](/C=C\c1ccc3nnccc3c1)C2

- 1: C1-C2-C4-C5 53°; C10-C11-C12-C13 109°; C12-C13-C14-C15 141°; C2 on C4 axial; C24 on C4 equatorial; C10 on C9 axial | 0.00
- 2: C1-C2-C4-C5 -170°; C10-C11-C12-C13 112°; C12-C13-C14-C15 137°; C2 on C4 axial; C24 on C4 equatorial; C10 on C9 axial | 0.35
- 3: C1-C2-C4-C5 73°; C10-C11-C12-C13 111°; C12-C13-C14-C15 -40°; C2 on C4 equatorial; C24 on C4 axial; C10 on C9 equatorial | 0.68
- 4: C1-C2-C4-C5 52°; C10-C11-C12-C13 -165°; C12-C13-C14-C15 141°; C2 on C4 axial; C24 on C4 equatorial; C10 on C9 axial | 1.31
- 5: C1-C2-C4-C5 47°; C10-C11-C12-C13 112°; C12-C13-C14-C15 140° | 1.99

### CC(=O)[C@@]12CCCC[C@H]1C[C@@H](/C=C/c1ccc3nnccc3c1)C2

- 1: C1-C2-C4-C5 48°; C10-C11-C12-C13 -123°; C12-C13-C14-C15 -3°; C2 on C4 axial; C24 on C4 equatorial; C10 on C9 equatorial | 0.00
- 2: C1-C2-C4-C5 47°; C10-C11-C12-C13 -121°; C12-C13-C14-C15 3°; C2 on C4 axial; C24 on C4 equatorial; C10 on C9 equatorial | 0.04
- 3: C1-C2-C4-C5 49°; C10-C11-C12-C13 -122°; C12-C13-C14-C15 155°; C2 on C4 axial; C24 on C4 equatorial; C10 on C9 equatorial | 0.64
- 4: C1-C2-C4-C5 56°; C10-C11-C12-C13 14°; C12-C13-C14-C15 12°; C2 on C4 axial; C24 on C4 equatorial; C10 on C9 equatorial | 1.00
- 5: C1-C2-C4-C5 55°; C10-C11-C12-C13 12°; C12-C13-C14-C15 -152°; C2 on C4 axial; C24 on C4 equatorial; C10 on C9 equatorial | 1.70

### Cc1ccc(C2=C[C@@H](N(C)C)C2)cc1

- 1: C4-C5-C6-C7 0°; C7-C8-N9-C10 173° | 0.00
- 2: C4-C5-C6-C7 2°; C7-C8-N9-C10 175° | 0.25
- 3: C4-C5-C6-C7 178°; C7-C8-N9-C10 -83° | 0.86